# Reaction thermochemistry, calculated (gas phase, 298.15 K, machine-learned potential, ±0.5 kcal/mol)

reaction	type	heat of reaction (kcal/mol)
CCC1CCN1 + ClCl → CC(Cl)C1CCN1 + Cl	chlorination of a saturated carbon	-32.6
CCC1CCN1 + C → CC + CC1CCN1	exchange of groups with methane	3.0
CCC1CCN1 + ClCl → CCC1NCC1Cl + Cl	chlorination of a saturated carbon	-31.1